Enthalpies of homolysis (calculated, isolated molecules, 298.15 K, some bonds left out, machine-learned potential, ±0.02 eV):

**CC(=O)C=CC(=O)OO**

bond: radicals formed; enthalpy of homolysis (eV)
O-O: CC(=O)C=CC([O])=O + hydroxyl radical ([OH]); 2.008
C-C: methyl radical ([CH3]) + O=[C]C=CC(=O)OO; 3.251
C-O: CC(=O)C=C[C]=O + [O]O; 3.564
C-H: [CH2]C(=O)C=CC(=O)OO + hydrogen atom ([H]); 4.137
C-C: acetyl radical (C[C]=O) + [CH]=CC(=O)OO; 4.158
O-H: CC(=O)C=CC(=O)O[O] + hydrogen atom ([H]); 4.239
C-H: CC(=O)[C]=CC(=O)OO + hydrogen atom ([H]); 4.773
C-H: CC(=O)C=[C]C(=O)OO + hydrogen atom ([H]); 4.837

**CC(=O)C=CC1CCC1**

C-H: CC(=O)C=C[C]1CCC1 + hydrogen atom ([H]); 3.529
C-C: methyl radical ([CH3]) + O=[C]C=CC1CCC1; 3.642
C-H: [CH2]C(=O)C=CC1CCC1 + hydrogen atom ([H]); 4.173
C-C: acetyl radical (C[C]=O) + [CH]=CC1CCC1; 4.199
C-H: CC(=O)C=CC1C[CH]C1 + hydrogen atom ([H]); 4.353
C-H: CC(=O)C=CC1[CH]CC1 + hydrogen atom ([H]); 4.367
C-C: [CH]=CC(C)=O + [CH]1CCC1; 4.454
C-H: CC(=O)C=[C]C1CCC1 + hydrogen atom ([H]); 4.683
C-H: CC(=O)[C]=CC1CCC1 + hydrogen atom ([H]); 4.766

**CC(=O)C=CCC(C)=O**

C-C: [CH2]C=CC(C)=O + acetyl radical (C[C]=O); 2.867
C-H: CC(=O)[CH]C=CC(C)=O + hydrogen atom ([H]); 3.511
C-C: methyl radical ([CH3]) + CC(=O)CC=C[C]=O; 3.675
C-C: CC(=O)C=CC[C]=O + methyl radical ([CH3]); 3.692
C-C: [CH]=CC(C)=O + [CH2]C(C)=O; 4.132
C-C: acetyl radical (C[C]=O) + [CH]=CCC(C)=O; 4.189
C-H: [CH2]C(=O)CC=CC(C)=O + hydrogen atom ([H]); 4.197
C-H: [CH2]C(=O)C=CCC(C)=O + hydrogen atom ([H]); 4.201
C-H: CC(=O)C=[C]CC(C)=O + hydrogen atom ([H]); 4.694
C-H: CC(=O)[C]=CCC(C)=O + hydrogen atom ([H]); 4.788

**CC(=O)C=CCCO**

C-C: [CH2]C=CC(C)=O + [CH2]O; 3.032
C-C: methyl radical ([CH3]) + O=[C]C=CCCO; 3.652
C-H: CC(=O)C=C[CH]CO + hydrogen atom ([H]); 3.684
C-H: CC(=O)C=CC[CH]O + hydrogen atom ([H]); 4.006
C-O: [CH2]CC=CC(C)=O + hydroxyl radical ([OH]); 4.124
C-H: [CH2]C(=O)C=CCCO + hydrogen atom ([H]); 4.158
C-C: acetyl radical (C[C]=O) + [CH]=CCCO; 4.168
C-C: [CH]=CC(C)=O + [CH2]CO; 4.416
O-H: CC(=O)C=CCC[O] + hydrogen atom ([H]); 4.575
C-H: CC(=O)C=[C]CCO + hydrogen atom ([H]); 4.619
C-H: CC(=O)[C]=CCCO + hydrogen atom ([H]); 4.714

**CC(=O)C=CCN**

C-N: [CH2]C=CC(C)=O + amino radical ([NH2]); 2.974
C-H: CC(=O)C=C[CH]N + hydrogen atom ([H]); 3.163
C-C: methyl radical ([CH3]) + NCC=C[C]=O; 3.646
C-C: [CH]=CC(C)=O + [CH2]N; 4.078
C-H: [CH2]C(=O)C=CCN + hydrogen atom ([H]); 4.174
C-C: acetyl radical (C[C]=O) + [CH]=CCN; 4.196
N-H: CC(=O)C=CC[NH] + hydrogen atom ([H]); 4.372
C-H: CC(=O)C=[C]CN + hydrogen atom ([H]); 4.657
C-H: CC(=O)[C]=CCN + hydrogen atom ([H]); 4.767

**CC(=O)C=CO**

C-C: methyl radical ([CH3]) + O=[C]C=CO; 3.853
O-H: CC(=O)C=C[O] + hydrogen atom ([H]); 4.097
C-H: [CH2]C(=O)C=CO + hydrogen atom ([H]); 4.165
C-C: acetyl radical (C[C]=O) + [CH]=CO; 4.653
C-H: CC(=O)[C]=CO + hydrogen atom ([H]); 5.035
C-O: [CH]=CC(C)=O + hydroxyl radical ([OH]); 5.172

**CC(=O)C=CS(C)(=O)=O**

C-S: CC(=O)C=C[S](=O)=O + methyl radical ([CH3]); 3.141
C-S: [CH]=CC(C)=O + C[S](=O)=O; 3.392
C-C: methyl radical ([CH3]) + CS(=O)(=O)C=C[C]=O; 3.477
C-C: acetyl radical (C[C]=O) + [CH]=CS(C)(=O)=O; 4.071
C-H: [CH2]C(=O)C=CS(C)(=O)=O + hydrogen atom ([H]); 4.206
C-H: [CH2]S(=O)(=O)C=CC(C)=O + hydrogen atom ([H]); 4.522
C-H: CC(=O)[C]=CS(C)(=O)=O + hydrogen atom ([H]); 4.618
C-H: CC(=O)C=[C]S(C)(=O)=O + hydrogen atom ([H]); 4.819

**CC(=O)C=Cc1ccc(C(F)(F)F)cc1**

C-C: methyl radical ([CH3]) + O=[C]C=Cc1ccc(C(F)(F)F)cc1; 3.664
C-H: [CH2]C(=O)C=Cc1ccc(C(F)(F)F)cc1 + hydrogen atom ([H]); 4.157
C-C: acetyl radical (C[C]=O) + [CH]=Cc1ccc(C(F)(F)F)cc1; 4.168
C-H: CC(=O)C=[C]c1ccc(C(F)(F)F)cc1 + hydrogen atom ([H]); 4.463
C-H: CC(=O)[C]=Cc1ccc(C(F)(F)F)cc1 + hydrogen atom ([H]); 4.763
C-C: CC(=O)C=Cc1cc[c]cc1 + F[C](F)F; 4.781
C-H: CC(=O)C=Cc1[c]cc(C(F)(F)F)cc1 + hydrogen atom ([H]); 4.901
C-H: CC(=O)C=Cc1c[c]c(C(F)(F)F)cc1 + hydrogen atom ([H]); 4.952
C-F: CC(=O)C=Cc1ccc([C](F)F)cc1 + fluorine atom ([F]); 5.049
C-C: [CH]=CC(C)=O + FC(F)(F)c1cc[c]cc1; 5.064